Conformers (computed, gas phase, atoms numbered as in the SMILES, hydrogens last, ±0.1 kcal/mol):

CC(=O)[C@@]1(NN)[C@@H](C(C)(C)C)CN[C@@H]1N

{"conformer": "1", "shape": "C1-C2-C4-N5 156°; C2-C4-N5-N6 -57°; C4-N5-N6-H20 -157°; C4-C7-C8-C9 -56°; N13-C14-N15-H36 -143°; hydrogen bond N6-H···O3 2.27 Å", "delta_e_kcal_per_mol": 0.00}
{"conformer": "2", "shape": "C1-C2-C4-N5 161°; C2-C4-N5-N6 -60°; C4-N5-N6-H20 84°; C4-C7-C8-C9 -172°; N13-C14-N15-H36 -177°; hydrogen bond N6-H···O3 2.29 Å", "delta_e_kcal_per_mol": 1.78}
{"conformer": "3", "shape": "C1-C2-C4-N5 -13°; C2-C4-N5-N6 171°; C4-N5-N6-H20 92°; C4-C7-C8-C9 -61°; N13-C14-N15-H36 78°", "delta_e_kcal_per_mol": 2.66}
{"conformer": "4", "shape": "C1-C2-C4-N5 -36°; C2-C4-N5-N6 -54°; C4-N5-N6-H20 162°; C4-C7-C8-C9 59°; N13-C14-N15-H36 -178°; hydrogen bond N6-H···N15 2.23 Å", "delta_e_kcal_per_mol": 2.89}
{"conformer": "5", "shape": "C1-C2-C4-N5 -9°; C2-C4-N5-N6 173°; C4-N5-N6-H20 -92°; C4-C7-C8-C9 -64°; N13-C14-N15-H36 156°; hydrogen bond N6-H···N15 2.12 Å", "delta_e_kcal_per_mol": 3.51}

CC(=O)[C@@]1(NN)[C@@H](N)NC[C@H]1C(C)(C)C

{"conformer": "1", "shape": "C1-C2-C4-N5 13°; C2-C4-N5-N6 73°; C4-N5-N6-H20 17°; C4-C7-N8-H23 70°; C10-C11-C12-C13 -53°; hydrogen bond N6-H···N8 2.15 Å", "delta_e_kcal_per_mol": 0.00}
{"conformer": "2", "shape": "C1-C2-C4-N5 11°; C2-C4-N5-N6 -180°; C4-N5-N6-H20 148°; C4-C7-N8-H23 -168°; C10-C11-C12-C13 -53°", "delta_e_kcal_per_mol": 0.62}
{"conformer": "3", "shape": "C1-C2-C4-N5 19°; C2-C4-N5-N6 60°; C4-N5-N6-H20 68°; C4-C7-N8-H23 180°; C10-C11-C12-C13 -171°", "delta_e_kcal_per_mol": 1.01}
{"conformer": "4", "shape": "C1-C2-C4-N5 9°; C2-C4-N5-N6 75°; C4-N5-N6-H20 -153°; C4-C7-N8-H23 -64°; C10-C11-C12-C13 -172°; hydrogen bond N8-H···O3 2.22 Å", "delta_e_kcal_per_mol": 2.37}
{"conformer": "5", "shape": "C1-C2-C4-N5 -158°; C2-C4-N5-N6 -163°; C4-N5-N6-H20 41°; C4-C7-N8-H23 -172°; C10-C11-C12-C13 -61°", "delta_e_kcal_per_mol": 4.50}

CC(=O)[C@@]1(NN)[C@H](N)NC[C@@H]1C(C)(C)C

{"conformer": "1", "shape": "C1-C2-C4-N5 -161°; C2-C4-N5-N6 59°; C4-N5-N6-H20 -83°; C4-C7-N8-H23 75°; C10-C11-C12-C13 56°; hydrogen bond N6-H···O3 2.27 Å", "delta_e_kcal_per_mol": 0.00}
{"conformer": "2", "shape": "C1-C2-C4-N5 13°; C2-C4-N5-N6 57°; C4-N5-N6-H20 81°; C4-C7-N8-H23 180°; C10-C11-C12-C13 61°; hydrogen bond N6-H···N8 2.21 Å", "delta_e_kcal_per_mol": 3.16}
{"conformer": "3", "shape": "C1-C2-C4-N5 -13°; C2-C4-N5-N6 166°; C4-N5-N6-H20 77°; C4-C7-N8-H23 -77°; C10-C11-C12-C13 60°", "delta_e_kcal_per_mol": 3.54}
{"conformer": "4", "shape": "C1-C2-C4-N5 -180°; C2-C4-N5-N6 -60°; C4-N5-N6-H20 -162°; C4-C7-N8-H23 164°; C10-C11-C12-C13 -173°; hydrogen bond N6-H···O3 2.21 Å", "delta_e_kcal_per_mol": 4.01}
{"conformer": "5", "shape": "C1-C2-C4-N5 -178°; C2-C4-N5-N6 62°; C4-N5-N6-H20 -84°; C4-C7-N8-H23 -169°; C10-C11-C12-C13 179°; hydrogen bond N6-H···O3 2.11 Å", "delta_e_kcal_per_mol": 4.13}